Bonds broken and formed, computed (gas phase, 298.15 K, bond dissociation enthalpies in kJ/mol, ±2 kJ/mol):

C=CCC=CC(=O)OC + Cl → C=CCl + CC=CC(=O)OC; broken C-C in C=CCC=CC(=O)OC 351.3, Cl-H in Cl 431.1; formed C-Cl in C=CCl 396.0, C-H in CC=CC(=O)OC 359.3; ΔH 782.4 - 755.3 = 27.1 kJ/mol

C=CCCOC(=O)C=C + N → C=CC(=O)OCN + C=CC; broken C-C in C=CCCOC(=O)C=C 311.8, N-H in N 448.6; formed C-N in C=CC(=O)OCN 381.3, C-H in C=CC 365.6; ΔH 760.4 - 746.9 = 13.5 kJ/mol